## Calculated tautomeric equilibria (isolated molecules, 298.15 K, ±0.4 kcal/mol)

| tautomer A | tautomer B | ΔH (A to B) (kcal/mol) | ΔG (A to B) (kcal/mol) |
| --- | --- | --- | --- |
| CCC1CC(C)OC1=O | CCC1=C(O)OC(C)C1 | 24.5 | 23.7 |